Calculated enthalpies of isomers of C13H14FNO (gas phase, 298.15 K, ±0.7 kcal/mol)

isomer: ΔH relative to the lowest isomer listed (kcal/mol)
C=C[C@@H](N/C=C\C(C)=O)c1ccc(F)cc1: 0.0
C=C[C@@H](N/C=C\c1ccc(F)cc1)[C@@H]1CO1: 36.3
C=C[C@@H](N/C=C\[C@@H]1CO1)c1ccc(F)cc1: 38.1
C#CCCC(=O)N(C)Cc1ccc(F)cc1: 15.1
C#CCCN(C)C(=O)Cc1ccc(F)cc1: 15.1